Conformers, calculated (isolated molecules, atoms numbered as in the SMILES, hydrogens last, ±0.4 kJ/mol)

COc1cccc2ccc(C3CC3)cc12:

conformer,shape,energy above the lowest (kJ/mol)
1,C1-O2-C3-C4 0°; C9-C10-C11-C12 -35°,0.00
2,C1-O2-C3-C4 0°; C9-C10-C11-C12 147°,0.85
3,C1-O2-C3-C4 2°; C9-C10-C11-C12 84°,3.24

COc1cccc2ccc(C=O)cc12:

conformer,shape,energy above the lowest (kJ/mol)
1,C1-O2-C3-C4 0°; C9-C10-C11-O12 0°,0.00
2,C1-O2-C3-C4 -1°; C9-C10-C11-O12 -179°,4.98

COc1cccc2ccc(N(C)C)cc12:

conformer,shape,energy above the lowest (kJ/mol)
1,C1-O2-C3-C4 1°; C9-C10-N11-C12 51°,0.00
2,C1-O2-C3-C4 0°; C9-C10-N11-C12 35°,0.70

COc1cccc2ccc(NC(C)=O)cc12:

conformer,shape,energy above the lowest (kJ/mol)
1,C1-O2-C3-C4 0°; C9-C10-N11-C12 5°; C10-N11-C12-C13 180°,0.00
2,C1-O2-C3-C4 0°; C9-C10-N11-C12 -3°; C10-N11-C12-C13 -177°,0.15
3,C1-O2-C3-C4 -1°; C9-C10-N11-C12 -178°; C10-N11-C12-C13 178°,1.13
4,C1-O2-C3-C4 0°; C9-C10-N11-C12 177°; C10-N11-C12-C13 0°,11.85

COc1cccc2ccc(SC)cc12:

conformer,shape,energy above the lowest (kJ/mol)
1,C1-O2-C3-C4 0°; C9-C10-S11-C12 180°,0.00
2,C1-O2-C3-C4 1°; C9-C10-S11-C12 -64°,6.36

CS(=O)(=O)c1ccc2cccc(C3CC3)c2c1:

conformer,shape,energy above the lowest (kJ/mol)
1,C1-S2-C5-C6 84°; C11-C12-C13-C14 -30°,0.00
2,C1-S2-C5-C6 -82°; C11-C12-C13-C14 -33°,0.06